A distorted molecule, calculated positions (Å) and forces (meV/Å, ±9). Atoms in the order of the SMILES, hydrogens last

C=C(C)[C@@H](O)/C=C\c1ccc(C#N)cc1

Energy above the relaxed shape: 518 meV

atom	x (Å)	y (Å)	z (Å)	Fx (meV/Å)	Fy (meV/Å)	Fz (meV/Å)
C1	0.519	2.876	-0.311	-252	-1624	1835
C2	-0.727	2.362	-0.476	1988	1248	557
C3	-1.583	2.895	-1.532	-2588	-2035	-798
C4	-1.247	1.331	0.472	-322	-878	-120
O5	-2.277	1.863	1.305	491	1023	393
C6	-1.951	0.189	-0.264	3036	-247	1524
C7	-1.430	-1.045	-0.400	-1402	-140	-1246
C8	-0.116	-1.564	-0.043	352	-993	987
C9	0.000	-2.900	0.449	-1258	1645	-1381
C10	1.195	-3.441	0.777	569	46	569
C11	2.330	-2.660	0.718	1334	1408	-604
C12	3.611	-3.181	1.117	2604	-1408	665
N13	4.665	-3.645	1.419	-2852	1322	-766
C14	2.283	-1.335	0.198	221	-939	916
C15	1.050	-0.810	-0.127	-148	937	-870
H16	1.174	2.484	0.520	-728	449	-1013
H17	0.918	3.671	-0.889	151	482	-571
H18	-2.587	3.189	-1.155	644	-78	-87
H19	-1.170	3.695	-2.074	642	943	-570
H20	-1.813	2.042	-2.253	268	1069	593
H21	-0.393	0.981	1.091	-563	-35	-328
H22	-1.914	2.680	1.704	-413	-718	-289
H23	-2.916	0.419	-0.562	-1660	225	-661
H24	-2.092	-1.749	-0.949	524	234	603
H25	-0.893	-3.480	0.448	-481	-458	224
H26	1.269	-4.427	1.152	15	-834	216
H27	3.199	-0.745	0.135	-344	-230	-46
H28	0.976	0.194	-0.562	174	-415	268